Conformers, calculated (isolated molecules, atoms numbered as in the SMILES, hydrogens last, from a machine-learned potential, ±0.1 kcal/mol):

CC#CC[C@@H](C#N)[S@@](C)=O

conformer: shape | energy above the lowest (kcal/mol)
1: C3-C4-C5-C6 71°; C4-C5-S8-C9 -66° | 0.00
2: C3-C4-C5-C6 174°; C4-C5-S8-C9 -168° | 0.07
3: C3-C4-C5-C6 -38°; C4-C5-S8-C9 -69° | 0.12
4: C3-C4-C5-C6 64°; C4-C5-S8-C9 -169° | 0.47
5: C3-C4-C5-C6 -71°; C4-C5-S8-C9 52° | 3.10

CC#CC[C@@H](C#N)[S@](C)=O

1: C3-C4-C5-C6 -55°; C4-C5-S8-C9 170° | 0.00
2: C3-C4-C5-C6 66°; C4-C5-S8-C9 171° | 0.05
3: C3-C4-C5-C6 -61°; C4-C5-S8-C9 -95° | 1.75
4: C3-C4-C5-C6 -178°; C4-C5-S8-C9 -71° | 1.99
5: C3-C4-C5-C6 68°; C4-C5-S8-C9 -76° | 2.18